**Bond dissociation enthalpy by substituent (computed, isolated molecules, 298.15 K, machine-learned potential, ±0.5 kcal/mol)**

{"substituent": "H", "molecule": "COc1ccccn1", "product": "COc1c[c]ccn1 + [H]", "bond_dissociation_enthalpy_kcal_per_mol": 112.3}
{"substituent": "acetyl", "molecule": "COc1cccc(C(C)=O)n1", "product": "COc1c[c]cc(C(C)=O)n1 + [H]", "bond_dissociation_enthalpy_kcal_per_mol": 112.4}
{"substituent": "mercapto", "molecule": "COc1cccc(S)n1", "product": "COc1c[c]cc(S)n1 + [H]", "bond_dissociation_enthalpy_kcal_per_mol": 112.5}
{"substituent": "hydroxymethyl", "molecule": "COc1cccc(CO)n1", "product": "COc1c[c]cc(CO)n1 + [H]", "bond_dissociation_enthalpy_kcal_per_mol": 112.5}
{"substituent": "acetamido", "molecule": "COc1cccc(NC(C)=O)n1", "product": "COc1c[c]cc(NC(C)=O)n1 + [H]", "bond_dissociation_enthalpy_kcal_per_mol": 112.6}
{"substituent": "chloro", "molecule": "COc1cccc(Cl)n1", "product": "COc1c[c]cc(Cl)n1 + [H]", "bond_dissociation_enthalpy_kcal_per_mol": 112.8}
{"substituent": "methylsulfonyl", "molecule": "COc1cccc(S(C)(=O)=O)n1", "product": "COc1c[c]cc(S(C)(=O)=O)n1 + [H]", "bond_dissociation_enthalpy_kcal_per_mol": 112.8}
{"substituent": "fluoro", "molecule": "COc1cccc(F)n1", "product": "COc1c[c]cc(F)n1 + [H]", "bond_dissociation_enthalpy_kcal_per_mol": 113.1}

{"substituent": "acetyl", "molecule": "CC(=O)C(Br)CCBr", "product": "CC(=O)[CH]CCBr + [Br]", "bond_dissociation_enthalpy_kcal_per_mol": 62.0}
{"substituent": "bromo", "molecule": "BrCCC(Br)Br", "product": "Br[CH]CCBr + [Br]", "bond_dissociation_enthalpy_kcal_per_mol": 66.2}
{"substituent": "difluoromethyl", "molecule": "FC(F)C(Br)CCBr", "product": "FC(F)[CH]CCBr + [Br]", "bond_dissociation_enthalpy_kcal_per_mol": 70.5}
{"substituent": "H", "molecule": "BrCCCBr", "product": "[Br] + [CH2]CCBr", "bond_dissociation_enthalpy_kcal_per_mol": 71.7}
{"substituent": "methyl", "molecule": "CC(Br)CCBr", "product": "C[CH]CCBr + [Br]", "bond_dissociation_enthalpy_kcal_per_mol": 72.0}
{"substituent": "benzyl", "molecule": "BrCCC(Br)Cc1ccccc1", "product": "BrCC[CH]Cc1ccccc1 + [Br]", "bond_dissociation_enthalpy_kcal_per_mol": 72.0}